## Geometry, computed (isolated molecules, Å, at the energy minimum)

20
C6H10O3S
H -0.27 0.90 1.08
C 0.20 0.41 0.24
H -2.75 -3.05 1.15
H 2.68 2.96 -0.78
H 1.08 2.62 -1.50
H 0.71 -1.64 -0.38
H -0.20 0.05 -1.91
O 2.55 0.93 1.19
C -1.00 -1.71 0.98
C -2.31 -2.24 0.59
C -0.65 -0.01 -0.93
O -2.20 -1.00 1.31
C -0.11 -1.04 0.00
H 1.20 3.18 0.21
S 1.85 0.93 -0.05
H -0.51 -2.16 1.84
H -2.62 -2.13 -0.44
C 1.67 2.60 -0.59
H -1.70 0.24 -0.85
O 2.35 0.16 -1.16
SMILES: CS(=O)(=O)[C@H]1C[C@@H]1[C@@H]1CO1

18
C5H9FO2S
H 0.52 -2.89 0.00
H -0.84 0.92 1.56
C -0.73 0.33 0.66
C 1.40 1.75 -0.40
H 0.38 -1.55 -1.16
H -0.17 -1.40 1.86
H -2.51 -0.91 1.13
C -0.31 -1.11 0.83
S -0.29 1.33 -0.71
C 0.59 -1.82 -0.13
C -1.72 -0.78 0.42
H 1.45 2.29 0.54
O -1.07 2.52 -0.64
H -1.97 -0.96 -0.62
H 1.99 0.84 -0.38
H 1.70 2.39 -1.23
F 1.92 -1.46 0.14
O -0.34 0.52 -1.90
SMILES: CS(=O)(=O)[C@H]1C[C@H]1CF

15
C4H7FO2S
H -0.59 -1.38 1.02
O 0.24 0.26 -1.96
H 1.26 -0.12 2.17
C 1.52 -1.19 0.23
C 1.19 -0.04 1.10
H -2.17 1.10 0.43
H 1.93 -0.95 -0.74
H 1.85 -2.11 0.69
O -1.78 -1.04 -1.34
H -2.06 1.77 -1.23
C 0.07 -0.78 0.42
H -0.72 2.04 -0.07
S -0.74 -0.12 -1.00
F 1.50 1.21 0.66
C -1.50 1.36 -0.39
SMILES: CS(=O)(=O)[C@H]1C[C@H]1F

17
C4H9NO2S
C 0.28 -0.85 0.41
C -1.18 -0.54 0.64
N -1.76 0.67 0.11
H -1.15 1.46 0.30
H -1.83 -1.39 0.51
S 1.34 0.34 -0.30
H -2.64 0.84 0.56
H -0.27 -1.41 2.49
C -0.24 -0.58 1.81
H -0.20 0.63 -2.04
C 0.85 0.36 -1.99
O 1.02 1.63 0.26
H 1.47 1.10 -2.49
H 0.57 -1.86 0.15
O 2.69 -0.14 -0.22
H 0.04 0.38 2.23
H 1.02 -0.63 -2.42
SMILES: CS(=O)(=O)[C@H]1C[C@H]1N

17
C4H9NO2S
O -1.18 -0.81 2.04
C 0.62 0.57 -1.20
H 1.91 1.99 1.51
H -0.25 0.66 -1.83
H -0.58 -2.86 0.23
C 0.65 1.39 0.05
O -2.13 0.28 0.01
H 1.22 -0.68 0.57
H 1.57 0.37 -1.68
C -1.35 -2.19 -0.16
N 1.93 1.84 0.51
H -0.23 2.01 0.22
C 0.42 -0.09 0.14
H -1.27 -2.07 -1.23
H -2.34 -2.55 0.11
H 2.17 2.73 0.08
S -1.18 -0.61 0.62
SMILES: CS(=O)(=O)[C@H]1C[C@@H]1N

16
C4H8O3S
H 0.31 -1.52 -1.71
H -0.19 1.03 2.41
O -1.56 -1.01 -0.09
H 2.09 -1.09 -1.67
C 0.69 0.60 -1.28
S -0.52 -0.72 0.88
H -1.20 0.38 -1.46
H -1.89 0.49 2.30
C -1.00 0.74 1.73
H 1.45 1.34 -1.47
O -0.16 -1.72 1.84
H 1.75 -0.04 0.62
O -0.55 1.06 -1.68
H -1.20 1.52 1.00
C 0.89 -0.22 -0.02
C 1.08 -0.83 -1.39
SMILES: CS(=O)(=O)[C@H]1C[C@H]1O